Conformers, calculated (isolated molecules, atoms numbered as in the SMILES, hydrogens last, ±0.4 kJ/mol):

**CC#CN[C@@H](CF)C(=O)O**

conformer: shape | ΔE (kJ/mol)
- 1: C3-N4-C5-C6 54°; N4-C5-C6-F7 66°; N4-C5-C8-O9 -13°; C5-C8-O10-H18 177° | 0.00
- 2: C3-N4-C5-C6 163°; N4-C5-C6-F7 63°; N4-C5-C8-O9 -12°; C5-C8-O10-H18 178° | 1.32
- 3: C3-N4-C5-C6 161°; N4-C5-C6-F7 -59°; N4-C5-C8-O9 167°; C5-C8-O10-H18 4°; hydrogen bond O10-H···N4 2.02 Å | 3.79
- 4: C3-N4-C5-C6 62°; N4-C5-C6-F7 63°; N4-C5-C8-O9 165°; C5-C8-O10-H18 -177° | 4.42
- 5: C3-N4-C5-C6 82°; N4-C5-C6-F7 -163°; N4-C5-C8-O9 8°; C5-C8-O10-H18 -179° | 5.51

**CC(C)(C)CNC(=O)[C@@H](N)C1CC1**

- 1: C1-C2-C5-N6 -61°; C2-C5-N6-C7 100°; C5-N6-C7-O8 3°; N6-C7-C9-N10 -25°; C7-C9-N10-H27 -77° | 0.00
- 2: C1-C2-C5-N6 -62°; C2-C5-N6-C7 102°; C5-N6-C7-O8 -5°; N6-C7-C9-N10 -21°; C7-C9-N10-H27 -86°; hydrogen bond N6-H···N10 2.14 Å | 4.51
- 3: C1-C2-C5-N6 -179°; C2-C5-N6-C7 103°; C5-N6-C7-O8 0°; N6-C7-C9-N10 12°; C7-C9-N10-H27 -157°; hydrogen bond N6-H···N10 2.13 Å | 6.96
- 4: C1-C2-C5-N6 -180°; C2-C5-N6-C7 104°; C5-N6-C7-O8 -1°; N6-C7-C9-N10 19°; C7-C9-N10-H27 79° | 7.18
- 5: C1-C2-C5-N6 61°; C2-C5-N6-C7 -100°; C5-N6-C7-O8 0°; N6-C7-C9-N10 19°; C7-C9-N10-H27 79° | 7.25